Bond strengths, calculated (gas phase, 298.15 K, ±0.02 eV)

[N-]=[N+]=CCCCCCl

| bond | radicals formed | bond dissociation enthalpy (eV) |
| --- | --- | --- |
| C-C | [CH2]C=[N+]=[N-] + [CH2]CCCl | 3.098 |
| C-H | [N-]=[N+]=C[CH]CCCCl + [H] (hydrogen atom) | 3.180 |
| C-Cl | [CH2]CCCC=[N+]=[N-] + [Cl] (chlorine atom) | 3.681 |
| C-C | [CH]=[N+]=[N-] + [CH2]CCCCl | 3.725 |
| C-C | [CH2]CCC=[N+]=[N-] + [CH2]Cl | 3.846 |
| C-C | [CH2]CC=[N+]=[N-] + [CH2]CCl | 3.888 |
| C-H | [N-]=[N+]=[C]CCCCCl + [H] (hydrogen atom) | 4.148 |
| C-H | [N-]=[N+]=CCCC[CH]Cl + [H] (hydrogen atom) | 4.227 |
| C-H | [N-]=[N+]=CCC[CH]CCl + [H] (hydrogen atom) | 4.264 |
| C-H | [N-]=[N+]=CC[CH]CCCl + [H] (hydrogen atom) | 4.326 |

CNC1(C=O)CCSC1

| bond | radicals formed | bond dissociation enthalpy (eV) |
| --- | --- | --- |
| C-N | C[NH] + O=C[C]1CCSC1 | 3.137 |
| C-C | CN[C]1CCSC1 + [CH]=O (formyl radical) | 3.287 |
| C-N | [CH3] (methyl radical) + [NH]C1(C=O)CCSC1 | 3.560 |
| C-H | CNC1([C]=O)CCSC1 + [H] (hydrogen atom) | 3.857 |
| C-H | CNC1(C=O)[CH]SCC1 + [H] (hydrogen atom) | 3.877 |
| C-H | CNC1(C=O)C[CH]SC1 + [H] (hydrogen atom) | 3.968 |
| C-H | [CH2]NC1(C=O)CCSC1 + [H] (hydrogen atom) | 4.064 |
| N-H | C[N]C1(C=O)CCSC1 + [H] (hydrogen atom) | 4.154 |
| C-H | CNC1(C=O)[CH]CSC1 + [H] (hydrogen atom) | 4.296 |

Sc1ncno1

| bond | radicals formed | bond dissociation enthalpy (eV) |
| --- | --- | --- |
| S-H | [S]c1ncno1 + [H] (hydrogen atom) | 3.746 |
| C-S | [SH] (sulfanyl radical) + [c]1ncno1 | 4.106 |
| C-H | Sc1n[c]no1 + [H] (hydrogen atom) | 5.150 |

CC(=O)NCNC(=O)C(N)S

| bond | radicals formed | bond dissociation enthalpy (eV) |
| --- | --- | --- |
| C-S | CC(=O)NCNC(=O)[CH]N + [SH] (sulfanyl radical) | 2.643 |
| C-N | CC(=O)NCNC(=O)[CH]S + [NH2] (amino radical) | 3.172 |
| C-C | CC(=O)NCN[C]=O + N[CH]S | 3.454 |
| C-H | CC(=O)NCNC(=O)[C](N)S + [H] (hydrogen atom) | 3.533 |
| S-H | CC(=O)NCNC(=O)C(N)[S] + [H] (hydrogen atom) | 3.852 |
| C-C | [CH3] (methyl radical) + NC(S)C(=O)NCN[C]=O | 3.877 |
| C-N | CC([NH])=O + [CH2]NC(=O)C(N)S | 4.015 |
| C-H | CC(=O)N[CH]NC(=O)C(N)S + [H] (hydrogen atom) | 4.175 |
| C-N | [CH2]NC(C)=O + [NH]C(=O)C(N)S | 4.177 |
| C-H | [CH2]C(=O)NCNC(=O)C(N)S + [H] (hydrogen atom) | 4.263 |
| C-N | C[C]=O (acetyl radical) + [NH]CNC(=O)C(N)S | 4.280 |
| C-N | CC(=O)NC[NH] + NC(S)[C]=O | 4.408 |
| N-H | CC(=O)NCNC(=O)C([NH])S + [H] (hydrogen atom) | 4.442 |
| N-H | CC(=O)[N]CNC(=O)C(N)S + [H] (hydrogen atom) | 4.728 |
| N-H | CC(=O)NC[N]C(=O)C(N)S + [H] (hydrogen atom) | 4.803 |

CCOC1CCCC1C(=O)Nc1ccncn1

| bond | radicals formed | bond dissociation enthalpy (eV) |
| --- | --- | --- |
| C-O | CC[O] + O=C(Nc1ccncn1)C1[CH]CCC1 | 3.791 |
| C-O | [CH2]C (ethyl radical) + [O]C1CCCC1C(=O)Nc1ccncn1 | 3.813 |
| C-C | [CH3] (methyl radical) + [CH2]OC1CCCC1C(=O)Nc1ccncn1 | 3.857 |
| C-C | CCOC1[CH]CCC1 + O=[C]Nc1ccncn1 | 3.890 |
| C-H | CCOC1CCC[C]1C(=O)Nc1ccncn1 + [H] (hydrogen atom) | 3.921 |
| C-H | CCO[C]1CCCC1C(=O)Nc1ccncn1 + [H] (hydrogen atom) | 4.073 |
| C-N | CCOC1CCCC1[C]=O + [NH]c1ccncn1 | 4.117 |
| C-H | C[CH]OC1CCCC1C(=O)Nc1ccncn1 + [H] (hydrogen atom) | 4.169 |
| C-H | CCOC1C[CH]CC1C(=O)Nc1ccncn1 + [H] (hydrogen atom) | 4.191 |
| C-H | CCOC1[CH]CCC1C(=O)Nc1ccncn1 + [H] (hydrogen atom) | 4.239 |
| C-H | CCOC1CC[CH]C1C(=O)Nc1ccncn1 + [H] (hydrogen atom) | 4.300 |
| C-H | [CH2]COC1CCCC1C(=O)Nc1ccncn1 + [H] (hydrogen atom) | 4.463 |
| C-H | CCOC1CCCC1C(=O)Nc1c[c]ncn1 + [H] (hydrogen atom) | 4.662 |
| C-H | CCOC1CCCC1C(=O)Nc1ccn[c]n1 + [H] (hydrogen atom) | 4.707 |
| N-H | CCOC1CCCC1C(=O)[N]c1ccncn1 + [H] (hydrogen atom) | 4.848 |
| C-N | CCOC1CCCC1C([NH])=O + [c]1ccncn1 | 4.984 |
| C-H | CCOC1CCCC1C(=O)Nc1[c]cncn1 + [H] (hydrogen atom) | 4.985 |

CS(=O)(=O)COCC(=O)O

| bond | radicals formed | bond dissociation enthalpy (eV) |
| --- | --- | --- |
| C-S | C[S](=O)=O + [CH2]OCC(=O)O | 2.981 |
| C-S | [CH3] (methyl radical) + O=C(O)COC[S](=O)=O | 3.104 |
| C-O | CS(=O)(=O)C[O] + [CH2]C(=O)O | 3.574 |
| C-O | [CH2]S(C)(=O)=O + [O]CC(=O)O | 3.834 |
| C-C | [CH2]OCS(C)(=O)=O + O=[C]O | 3.872 |
| C-H | CS(=O)(=O)CO[CH]C(=O)O + [H] (hydrogen atom) | 3.947 |
| C-H | CS(=O)(=O)[CH]OCC(=O)O + [H] (hydrogen atom) | 4.186 |
| C-H | [CH2]S(=O)(=O)COCC(=O)O + [H] (hydrogen atom) | 4.545 |
| C-O | CS(=O)(=O)COC[C]=O + [OH] (hydroxyl radical) | 4.733 |
| O-H | CS(=O)(=O)COCC([O])=O + [H] (hydrogen atom) | 4.849 |